**Tautomers, computed (gas phase, 298.15 K, ±0.017 eV)**

tautomer A	tautomer B	ΔH (A to B) (eV)	ΔG (A to B) (eV)	B at equilibrium (%)
Nc1ccc(CCC(=O)O)cc1	Nc1ccc(CC=C(O)O)cc1	1.078	1.066	<1
O=C(O)CCC1CCC1	OC(O)=CCC1CCC1	1.127	1.100	<1
O=C(O)CCC1CO1	OC(O)=CCC1CO1	0.927	0.968	<1
O=C(O)CCCCF	OC(O)=CCCCF	1.005	1.042	<1
O=C(O)CCCCc1ccccc1	OC(O)=CCCCc1ccccc1	1.106	1.113	<1
O=C(O)CCCCl	OC(O)=CCCCl	1.069	1.080	<1
O=C(O)CCCc1ccccc1	OC(O)=CCCc1ccccc1	1.040	1.044	<1
O=C(O)CCCl	OC(O)=CCCl	1.009	1.032	<1